**Proton affinities, calculated (isolated molecules, 298.15 K, machine-learned potential, ±1.9 kJ/mol)**

C=Cc1cc(C=O)on1

ion formed,atom,proton affinity (kJ/mol)
C=Cc1cc(C=O)o[nH+]1,N,843.0
C=Cc1cc(C=[OH+])on1,O,788.6

O=C(CO)CC(O)F

ion formed,atom,proton affinity (kJ/mol)
OCC(=[OH+])CC(O)F,O,821.6

CP(C)CC(F)C=O

ion formed,atom,proton affinity (kJ/mol)
C[PH+](C)CC(F)C=O,P,945.0